Electron affinities of radicals, calculated (isolated molecules, 298.15 K, ±0.02 eV)

radical: anion, electron affinity (eV)
[NH]CC1CCC(CO)C1: [NH-]CC1CCC(CO)C1, 0.895
NCC1CCC(C[O])C1: NCC1CCC(C[O-])C1, 1.956
[CH2]S(=O)(=O)CN=CCF: [CH2-]S(=O)(=O)CN=CCF, 2.485
CS(=O)(=O)[CH]N=CCF: CS(=O)(=O)[CH-]N=CCF, 2.466
CC1=C[N]C=C1CN: Cc1c[n-]cc1CN, 2.204
Cc1c[nH]cc1C[NH]: Cc1c[nH]cc1C[NH-], 0.710
C=C[C](Oc1ccccc1)S(C)=O: C=C[C-](Oc1ccccc1)S(C)=O, 1.877
[CH2]S(=O)C(C=C)Oc1ccccc1: C=CC(Oc1ccccc1)S([CH2-])=O, 2.079
[O]CN1CCC([N+](=O)[O-])CC1: O=[N+]([O-])C1CCN(C[O-])CC1, 2.501